Conformers (computed, gas phase, atoms numbered as in the SMILES, hydrogens last, ±0.4 kJ/mol):

CCN1C[C@](Cl)(OCC(F)(F)F)[C@H](N)[C@]1(CNC(C)C)OC

{"conformer": "1", "shape": "C1-C2-N3-C4 61°; C4-C5-O7-C8 58°; C5-O7-C8-C9 -176°; O7-C8-C9-F10 61°; C5-C13-N14-H33 72°", "energy_above_the_lowest_kj_per_mol": 0.0}
{"conformer": "2", "shape": "C1-C2-N3-C4 -138°; C4-C5-O7-C8 59°; C5-O7-C8-C9 -175°; O7-C8-C9-F10 180°; C5-C13-N14-H33 -42°", "energy_above_the_lowest_kj_per_mol": 1.7}
{"conformer": "3", "shape": "C1-C2-N3-C4 143°; C4-C5-O7-C8 59°; C5-O7-C8-C9 -169°; O7-C8-C9-F10 -178°; C5-C13-N14-H33 -55°", "energy_above_the_lowest_kj_per_mol": 20.1}
{"conformer": "4", "shape": "C1-C2-N3-C4 144°; C4-C5-O7-C8 171°; C5-O7-C8-C9 165°; O7-C8-C9-F10 60°; C5-C13-N14-H33 -168°", "energy_above_the_lowest_kj_per_mol": 21.1}
{"conformer": "5", "shape": "C1-C2-N3-C4 52°; C4-C5-O7-C8 56°; C5-O7-C8-C9 179°; O7-C8-C9-F10 180°; C5-C13-N14-H33 46°", "energy_above_the_lowest_kj_per_mol": 23.5}

CCN1C[C@](Cl)(OCC(F)(F)F)[C@H](N)[C@@]1(CNC(C)C)OC

{"conformer": "1", "shape": "C1-C2-N3-C4 78°; C4-C5-O7-C8 167°; C5-O7-C8-C9 154°; O7-C8-C9-F10 -62°; C5-C13-N14-H33 -70°; hydrogen bond N17-H···N3 2.20 Å", "energy_above_the_lowest_kj_per_mol": 0.0}
{"conformer": "2", "shape": "C1-C2-N3-C4 68°; C4-C5-O7-C8 60°; C5-O7-C8-C9 -170°; O7-C8-C9-F10 -59°; C5-C13-N14-H33 79°; hydrogen bond N14-H···N17 2.11 Å", "energy_above_the_lowest_kj_per_mol": 3.4}
{"conformer": "3", "shape": "C1-C2-N3-C4 78°; C4-C5-O7-C8 62°; C5-O7-C8-C9 -172°; O7-C8-C9-F10 62°; C5-C13-N14-H33 83°; hydrogen bond N17-H···N3 2.21 Å", "energy_above_the_lowest_kj_per_mol": 5.5}
{"conformer": "4", "shape": "C1-C2-N3-C4 -62°; C4-C5-O7-C8 177°; C5-O7-C8-C9 -155°; O7-C8-C9-F10 -60°; C5-C13-N14-H33 -169°; hydrogen bond N17-H···N3 2.22 Å", "energy_above_the_lowest_kj_per_mol": 11.1}
{"conformer": "5", "shape": "C1-C2-N3-C4 149°; C4-C5-O7-C8 166°; C5-O7-C8-C9 155°; O7-C8-C9-F10 -64°; C5-C13-N14-H33 -87°; hydrogen bond N14-H···N17 2.14 Å", "energy_above_the_lowest_kj_per_mol": 12.8}

CCN1C[C@](Cl)(OCC(F)(F)F)[C@@H](N)[C@]1(CNC(C)C)OC

{"conformer": "1", "shape": "C1-C2-N3-C4 51°; C4-C5-O7-C8 -174°; C5-O7-C8-C9 -169°; O7-C8-C9-F10 -59°; C5-C13-N14-H33 79°; hydrogen bond N14-H···N17 2.26 Å", "energy_above_the_lowest_kj_per_mol": 0.0}
{"conformer": "2", "shape": "C1-C2-N3-C4 -154°; C4-C5-O7-C8 57°; C5-O7-C8-C9 178°; O7-C8-C9-F10 -61°; C5-C13-N14-H33 47°; hydrogen bond N17-H···N14 2.15 Å", "energy_above_the_lowest_kj_per_mol": 11.1}
{"conformer": "3", "shape": "C1-C2-N3-C4 171°; C4-C5-O7-C8 -178°; C5-O7-C8-C9 167°; O7-C8-C9-F10 -63°; C5-C13-N14-H33 90°; hydrogen bond N14-H···N17 2.08 Å", "energy_above_the_lowest_kj_per_mol": 11.2}
{"conformer": "4", "shape": "C1-C2-N3-C4 73°; C4-C5-O7-C8 -173°; C5-O7-C8-C9 -175°; O7-C8-C9-F10 61°; C5-C13-N14-H33 -73°", "energy_above_the_lowest_kj_per_mol": 13.2}
{"conformer": "5", "shape": "C1-C2-N3-C4 -155°; C4-C5-O7-C8 58°; C5-O7-C8-C9 178°; O7-C8-C9-F10 61°; C5-C13-N14-H33 45°; hydrogen bond N17-H···N14 2.16 Å", "energy_above_the_lowest_kj_per_mol": 14.0}

CCN1C[C@](Cl)(OCC(F)(F)F)[C@@H](N)[C@@]1(CNC(C)C)OC

{"conformer": "1", "shape": "C1-C2-N3-C4 66°; C4-C5-O7-C8 67°; C5-O7-C8-C9 -148°; O7-C8-C9-F10 -58°; C5-C13-N14-H33 50°; hydrogen bond N17-H···N3 2.29 Å", "energy_above_the_lowest_kj_per_mol": 0.0}
{"conformer": "2", "shape": "C1-C2-N3-C4 -162°; C4-C5-O7-C8 63°; C5-O7-C8-C9 -135°; O7-C8-C9-F10 -178°; C5-C13-N14-H33 -59°", "energy_above_the_lowest_kj_per_mol": 3.5}
{"conformer": "3", "shape": "C1-C2-N3-C4 -54°; C4-C5-O7-C8 56°; C5-O7-C8-C9 159°; O7-C8-C9-F10 59°; C5-C13-N14-H33 59°", "energy_above_the_lowest_kj_per_mol": 6.7}
{"conformer": "4", "shape": "C1-C2-N3-C4 67°; C4-C5-O7-C8 -176°; C5-O7-C8-C9 138°; O7-C8-C9-F10 -64°; C5-C13-N14-H33 56°", "energy_above_the_lowest_kj_per_mol": 8.1}
{"conformer": "5", "shape": "C1-C2-N3-C4 69°; C4-C5-O7-C8 -58°; C5-O7-C8-C9 134°; O7-C8-C9-F10 58°; C5-C13-N14-H33 76°", "energy_above_the_lowest_kj_per_mol": 16.9}